Vibrations of Fc1ccc(C2=NNCC2)cc1, C9H9FN2, computed (gas phase, harmonic)

Frequencies (harmonic, cm-1): 51, 77, 138, 178, 261, 307, 376, 389, 423, 463, 505, 545, 602, 642, 656, 730, 773, 829, 832, 854, 869, 916, 957, 972, 988, 1028, 1033, 1048, 1081, 1090, 1114, 1175, 1195, 1234, 1265, 1300, 1318, 1322, 1354, 1383, 1441, 1448, 1485, 1518, 1556, 1621, 1648, 1658, 3008, 3039, 3117, 3125, 3195, 3207, 3218, 3220, 3571
Zero-point energy: 4.547 eV
Entropy at 298.15 K (vibrations below 60 cm^-1 counted as 60): 405.9 J/(mol K)
Rotational constants (GHz): 3.330, 0.459, 0.407